# Calculated bond dissociation enthalpies of C[Si](C)(C)C(F)CF (isolated molecules, 298.15 K, ±0.5 kcal/mol)

bond	radicals formed	bond dissociation enthalpy (kcal/mol)
C-F	[CH2]C(F)[Si](C)(C)C + [F] (fluorine atom)	110.8
C-F	C[Si](C)(C)[CH]CF + [F] (fluorine atom)	105.8
C-H	[CH2][Si](C)(C)C(F)CF + [H] (hydrogen atom)	101.5
C-H	C[Si](C)(C)C(F)[CH]F + [H] (hydrogen atom)	98.9
C-H	C[Si](C)(C)[C](F)CF + [H] (hydrogen atom)	93.8
C-Si	[CH3] (methyl radical) + C[Si](C)C(F)CF	93.2
C-C	C[Si](C)(C)[CH]F + [CH2]F	87.7
C-Si	C[Si](C)C + F[CH]CF	87.1